**Conformers (calculated, isolated molecules, atoms numbered as in the SMILES, hydrogens last, machine-learned potential, ±0.4 kJ/mol)**

**CC(=O)N(CS[C@H]1CCCOC1)c1ccccc1**

conformer	shape	ΔE (kJ/mol)
1	C1-C2-N4-C5 -180°; C2-N4-C5-S6 98°; N4-C5-S6-C7 -76°; C5-S6-C7-C8 95°; C2-N4-C13-C14 -79°; S6 on C7 equatorial	0.00
2	C1-C2-N4-C5 -177°; C2-N4-C5-S6 -94°; N4-C5-S6-C7 -98°; C5-S6-C7-C8 -38°; C2-N4-C13-C14 -128°; S6 on C7 equatorial	10.27
3	C1-C2-N4-C5 -3°; C2-N4-C5-S6 -113°; N4-C5-S6-C7 78°; C5-S6-C7-C8 159°; C2-N4-C13-C14 -125°; S6 on C7 equatorial	17.64
4	C1-C2-N4-C5 180°; C2-N4-C5-S6 101°; N4-C5-S6-C7 -66°; C5-S6-C7-C8 168°; C2-N4-C13-C14 -79°	20.29
5	C1-C2-N4-C5 179°; C2-N4-C5-S6 -99°; N4-C5-S6-C7 76°; C5-S6-C7-C8 157°; C2-N4-C13-C14 -96°	20.47

**CC(=O)N(Cn1ncnn1)C(=O)n1ncnn1**

conformer	shape	ΔE (kJ/mol)
1	C1-C2-N4-C5 -175°; C2-N4-C5-N6 -92°; N4-C5-N6-N7 -58°; C2-N4-C11-O12 18°; N4-C11-N13-N14 -156°	0.00
2	C1-C2-N4-C5 -176°; C2-N4-C5-N6 -92°; N4-C5-N6-N7 -56°; C2-N4-C11-O12 18°; N4-C11-N13-N14 32°	1.67
3	C1-C2-N4-C5 149°; C2-N4-C5-N6 -87°; N4-C5-N6-N7 38°; C2-N4-C11-O12 149°; N4-C11-N13-N14 151°	4.21
4	C1-C2-N4-C5 -163°; C2-N4-C5-N6 -92°; N4-C5-N6-N7 -53°; C2-N4-C11-O12 -147°; N4-C11-N13-N14 -158°	5.20
5	C1-C2-N4-C5 19°; C2-N4-C5-N6 -99°; N4-C5-N6-N7 -70°; C2-N4-C11-O12 -139°; N4-C11-N13-N14 27°	8.12

**CC(=O)N(N)[C@H](Oc1nnsn1)C(F)(F)[N+](=O)[O-]**

conformer	shape	ΔE (kJ/mol)
1	C1-C2-N4-N5 16°; C2-N4-N5-H22 -131°; C2-N4-C6-O7 -98°; N4-C6-O7-C8 130°; C6-O7-C8-N9 -170°	0.00
2	C1-C2-N4-N5 17°; C2-N4-N5-H22 -132°; C2-N4-C6-O7 -98°; N4-C6-O7-C8 132°; C6-O7-C8-N9 12°	3.79
3	C1-C2-N4-N5 -180°; C2-N4-N5-H22 44°; C2-N4-C6-O7 -124°; N4-C6-O7-C8 75°; C6-O7-C8-N9 6°	3.84
4	C1-C2-N4-N5 178°; C2-N4-N5-H22 -70°; C2-N4-C6-O7 -118°; N4-C6-O7-C8 75°; C6-O7-C8-N9 8°	3.95
5	C1-C2-N4-N5 13°; C2-N4-N5-H22 -129°; C2-N4-C6-O7 -110°; N4-C6-O7-C8 138°; C6-O7-C8-N9 -174°	5.04